Computed positions (Å), relaxed molecules. Atoms in the order of the SMILES, hydrogens last

atom x y z
C1 1.408 -1.306 2.570
C2 0.063 -1.347 1.879
O3 -0.840 -2.057 2.272
N4 -0.030 -0.493 0.810
C5 -1.126 -0.244 -0.031
C6 -2.347 -1.096 0.098
C7 -1.025 0.742 -0.938
C8 0.168 1.613 -1.090
C9 0.694 1.904 -2.465
C10 1.486 1.018 -1.547
H11 2.221 -1.039 1.896
H12 1.367 -0.569 3.371
H13 1.599 -2.279 3.011
H14 0.790 0.052 0.600
H15 -2.797 -1.000 1.082
H16 -2.106 -2.150 -0.031
H17 -3.063 -0.793 -0.662
H18 -1.873 0.917 -1.585
H19 0.255 2.430 -0.382
H20 0.185 1.429 -3.290
H21 1.074 2.893 -2.666
H22 1.496 -0.039 -1.768
H23 2.401 1.414 -1.133

Bonds of each atom but hydrogen, with their lengths:
C1: C2 1.513, H11 1.089, H12 1.089, H13 1.085
C2: C1 1.513, O3 1.214, N4 1.371
O3: C2 1.214
N4: C2 1.371, C5 1.404, H14 1.007
C5: N4 1.404, C6 1.494, C7 1.344
C6: C5 1.494, H15 1.086, H16 1.089, H17 1.087
C7: C5 1.344, C8 1.485, H18 1.081
C8: C7 1.485, C9 1.501, C10 1.517, H19 1.085
C9: C8 1.501, C10 1.502, H20 1.080, H21 1.078
C10: C8 1.517, C9 1.502, H22 1.080, H23 1.080

Double bonds: C2=O3, C5=C7

SMILES: CC(=O)N/C(C)=C\C1CC1

atom x y z
C1 3.526 1.844 -0.362
C2 2.557 2.536 0.235
O3 1.256 2.168 0.425
C4 0.886 0.911 -0.048
C5 -0.436 0.557 0.527
C6 -0.673 -0.657 1.035
C7 -1.930 -1.120 1.589
C8 -2.180 -2.367 2.107
C9 -3.510 -2.519 2.578
C10 -4.249 -1.384 2.411
S11 -3.338 -0.129 1.682
O12 0.768 1.028 -1.479
C13 1.208 -0.016 -2.211
C14 1.003 0.241 -3.672
O15 1.694 -1.012 -1.738
H16 4.509 2.285 -0.402
H17 3.391 0.869 -0.803
H18 2.724 3.515 0.658
H19 1.639 0.159 0.177
H20 -1.200 1.325 0.482
H21 0.130 -1.387 1.041
H22 -1.428 -3.141 2.143
H23 -3.899 -3.424 3.018
H24 -5.279 -1.217 2.676
H25 1.441 -0.568 -4.245
H26 -0.063 0.309 -3.877
H27 1.455 1.192 -3.946

Bonds of each atom but hydrogen, with their lengths:
C1: C2 1.332, H16 1.078, H17 1.079
C2: C1 1.332, O3 1.365, H18 1.079
O3: C2 1.365, C4 1.393
C4: O3 1.393, C5 1.484, O12 1.441, H19 1.088
C5: C4 1.484, C6 1.337, H20 1.084
C6: C5 1.337, C7 1.450, H21 1.085
C7: C6 1.450, C8 1.373, S11 1.724
C8: C7 1.373, C9 1.419, H22 1.080
C9: C8 1.419, C10 1.365, H23 1.079
C10: C9 1.365, S11 1.714, H24 1.077
S11: C7 1.724, C10 1.714
O12: C4 1.441, C13 1.349
C13: O12 1.349, C14 1.498, O15 1.205
C14: C13 1.498, H25 1.084, H26 1.088, H27 1.088
O15: C13 1.205

Double bonds: C1=C2, C5=C6, C13=O15
Aromatic bonds: C7:C8, C7:S11, C8:C9, C9:C10, C10:S11

SMILES: C=CO[C@@H](/C=C/c1cccs1)OC(C)=O

atom x y z
C1 1.369 -1.624 2.866
O2 0.740 -1.595 1.603
C3 0.083 -0.380 1.377
C4 -0.591 -0.398 0.032
N5 -0.585 -1.405 -0.747
C6 -1.269 0.874 -0.389
C7 -0.377 1.759 -1.272
C8 0.219 1.006 -2.458
O9 -0.740 0.238 -3.153
H10 0.641 -1.488 3.670
H11 2.131 -0.844 2.943
H12 1.839 -2.597 2.968
H13 -0.676 -0.194 2.151
H14 0.788 0.463 1.410
H15 -0.064 -2.171 -0.322
H16 -1.585 1.438 0.489
H17 -2.160 0.605 -0.953
H18 -0.988 2.587 -1.634
H19 0.439 2.190 -0.685
H20 0.633 1.720 -3.169
H21 1.041 0.369 -2.117
H22 -0.889 -0.552 -2.614

Bonds of each atom but hydrogen, with their lengths:
C1: O2 1.411, H10 1.093, H11 1.093, H12 1.085
O2: C1 1.411, C3 1.400
C3: O2 1.400, C4 1.505, H13 1.100, H14 1.099
C4: C3 1.505, N5 1.273, C6 1.502
N5: C4 1.273, H15 1.019
C6: C4 1.502, C7 1.536, H16 1.090, H17 1.088
C7: C6 1.536, C8 1.526, H18 1.091, H19 1.094
C8: C7 1.526, O9 1.412, H20 1.089, H21 1.094
O9: C8 1.412, H22 0.968

Double bond: C4=N5

SMILES: COCC(=N)CCCO